# Calculated bond strengths (gas phase, 298.15 K, some bonds left out, ±1.9 kJ/mol)

## NNc1ccnnc1

bond: radicals formed | bond dissociation enthalpy (kJ/mol)
- N-N: [NH2] (amino radical) + [NH]c1ccnnc1 | 246.4
- N-H: N[N]c1ccnnc1 + [H] (hydrogen atom) | 324.3
- N-H: [NH]Nc1ccnnc1 + [H] (hydrogen atom) | 339.8
- C-N: [NH]N + [c]1ccnnc1 | 355.9
- C-H: NNc1[c]nncc1 + [H] (hydrogen atom) | 447.9
- C-H: NNc1c[c]nnc1 + [H] (hydrogen atom) | 453.9
- C-H: NNc1[c]cnnc1 + [H] (hydrogen atom) | 467.8

## CCN1CCC(O)C1

- C-N: [CH2]C (ethyl radical) + OC1CC[N]C1 | 331.2
- C-C: [CH3] (methyl radical) + [CH2]N1CCC(O)C1 | 349.1
- C-H: CCN1[CH]C(O)CC1 + [H] (hydrogen atom) | 377.1
- C-H: CCN1[CH]CC(O)C1 + [H] (hydrogen atom) | 382.2
- C-H: C[CH]N1CCC(O)C1 + [H] (hydrogen atom) | 387.2
- C-O: CCN1C[CH]CC1 + [OH] (hydroxyl radical) | 397.6
- C-H: CCN1CC[C](O)C1 + [H] (hydrogen atom) | 403.4
- C-H: CCN1C[CH]C(O)C1 + [H] (hydrogen atom) | 411.8
- C-H: [CH2]CN1CCC(O)C1 + [H] (hydrogen atom) | 425.2
- O-H: CCN1CCC([O])C1 + [H] (hydrogen atom) | 445.4

## C[N+]([O-])=CC(F)F

- C-H: C[N+]([O-])=C[C](F)F + [H] (hydrogen atom) | 350.6
- C-F: C[N+]([O-])=C[CH]F + [F] (fluorine atom) | 398.6
- C-H: [CH2][N+]([O-])=CC(F)F + [H] (hydrogen atom) | 403.9
- C-C: [CH]=[N+](C)[O-] + F[CH]F | 448.7
- C-H: C[N+]([O-])=[C]C(F)F + [H] (hydrogen atom) | 486.2

## OCc1ccncc1S

- S-H: OCc1ccncc1[S] + [H] (hydrogen atom) | 337.1
- C-O: [OH] (hydroxyl radical) + [CH2]c1ccncc1S | 343.9
- C-H: O[CH]c1ccncc1S + [H] (hydrogen atom) | 348.6
- C-S: OCc1[c]cncc1 + [SH] (sulfanyl radical) | 372.2
- C-C: [CH2]O + Sc1[c]ccnc1 | 420.1
- O-H: [O]Cc1ccncc1S + [H] (hydrogen atom) | 445.4
- C-H: OCc1c[c]ncc1S + [H] (hydrogen atom) | 451.4
- C-H: OCc1ccn[c]c1S + [H] (hydrogen atom) | 451.5
- C-H: OCc1[c]cncc1S + [H] (hydrogen atom) | 471.8

## OCC=CB(O)O

- C-O: [OH] (hydroxyl radical) + [CH2]C=CB(O)O | 328.5
- C-H: O[CH]C=CB(O)O + [H] (hydrogen atom) | 328.7
- C-C: [CH2]O + [CH]=CB(O)O | 402.6
- C-H: OC[C]=CB(O)O + [H] (hydrogen atom) | 439.1
- C-H: OCC=[C]B(O)O + [H] (hydrogen atom) | 439.4
- O-H: [O]CC=CB(O)O + [H] (hydrogen atom) | 445.7
- O-H: [O]B(O)C=CCO + [H] (hydrogen atom) | 486.6
- C-B: [CH]=CCO + O[B]O | 489.5
- B-O: O[B]C=CCO + [OH] (hydroxyl radical) | 623.9

## COC(C)(C)CBr

- C-Br: [CH2]C(C)(C)OC + [Br] (bromine atom) | 297.2
- C-O: C[O] (methoxy radical) + C[C](C)CBr | 333.6
- C-O: [CH3] (methyl radical) + CC(C)([O])CBr | 345.3
- C-C: CO[C](C)C + [CH2]Br | 355.0
- C-H: [CH2]OC(C)(C)CBr + [H] (hydrogen atom) | 400.4
- C-H: COC(C)(C)[CH]Br + [H] (hydrogen atom) | 411.6
- C-H: [CH2]C(C)(CBr)OC + [H] (hydrogen atom) | 428.1

## C=C(C)CC(=N)CN

- C-C: [CH2]C(=C)C + N=[C]CN | 317.5
- C-N: [CH2]C(=N)CC(=C)C + [NH2] (amino radical) | 324.9
- C-H: C=C(C)CC(=N)[CH]N + [H] (hydrogen atom) | 341.0
- C-C: C=C(C)C[C]=N + [CH2]N | 347.6
- C-H: C=C(C)[CH]C(=N)CN + [H] (hydrogen atom) | 358.1
- C-H: [CH2]C(=C)CC(=N)CN + [H] (hydrogen atom) | 370.9
- C-C: C=[C]C + [CH2]C(=N)CN | 377.4
- N-H: C=C(C)CC(=[N])CN + [H] (hydrogen atom) | 382.0
- N-H: C=C(C)CC(=N)C[NH] + [H] (hydrogen atom) | 418.9
- C-C: C=[C]CC(=N)CN + [CH3] (methyl radical) | 419.7
- C-H: [CH]=C(C)CC(=N)CN + [H] (hydrogen atom) | 468.9

## C#CC#CCC

- C-C: C#CC#C[CH2] + [CH3] (methyl radical) | 319.1
- C-H: C#CC#C[CH]C + [H] (hydrogen atom) | 359.1
- C-H: C#CC#CC[CH2] + [H] (hydrogen atom) | 429.0
- C-C: [C]#CC#C + [CH2]C (ethyl radical) | 521.2
- C-H: [C]#CC#CCC + [H] (hydrogen atom) | 546.4
- C-C: [C]#C + [C]#CCC | 680.1